# Computed bonds broken and formed (gas phase, 298.15 K, bond dissociation enthalpies in kcal/mol, from a machine-learned potential, ±0.6 kcal/mol)

CC(=O)Nc1nc2ccccc2[nH]1 + CCl -> C + CC(=O)Nc1nc2cc(Cl)ccc2[nH]1
Broken: H-C in CC(=O)Nc1nc2ccccc2[nH]1 113.0, C-Cl in CCl 83.6
Formed: H-C in C 104.7, C-Cl in CC(=O)Nc1nc2cc(Cl)ccc2[nH]1 97.0
ΔH = 196.6 - 201.7 = -5.1 kcal/mol